**Reaction thermochemistry, calculated (gas phase, 298.15 K, machine-learned potential, ±0.7 kcal/mol)**

reaction	type	heat of reaction (kcal/mol)	ΔG (kcal/mol)	log10 K
Cc1ncc(N(C)C)cn1 + chlorine, ClCl → CN(C)c1cnc(CCl)nc1 + hydrogen chloride, Cl	chlorination of a saturated carbon	-26.3	-25.4	18.6
Cc1ncc(N(C)C)cn1 + chlorine, ClCl → Cc1ncc(N(C)CCl)cn1 + hydrogen chloride, Cl	chlorination of a saturated carbon	-32.6	-31.9	23.4
Cc1ncc(O)cn1 + nitric acid, O[N+](=O)[O-] → Cc1ncc(O)c([N+](=O)[O-])n1 + water, O	nitration of the aromatic ring with nitric acid	-31.3	-29.4	21.6
Cc1ncc(O)cn1 + chlorine, ClCl → Cc1ncc(O)c(Cl)n1 + hydrogen chloride, Cl	chlorination of the aromatic ring	-32.9	-32.2	23.6
Cc1ncc(S(C)(=O)=O)cn1 + nitric acid, O[N+](=O)[O-] → Cc1ncc(S(C)(=O)=O)c([N+](=O)[O-])n1 + water, O	nitration of the aromatic ring with nitric acid	-22.6	-20.9	15.3
Cc1ncc(S(C)(=O)=O)cn1 + chlorine, ClCl → Cc1ncc(S(C)(=O)=O)c(Cl)n1 + hydrogen chloride, Cl	chlorination of the aromatic ring	-28.2	-27.3	20.0
Cc1ncc([N+](=O)[O-])cn1 + chlorine, ClCl → O=[N+]([O-])c1cnc(CCl)nc1 + hydrogen chloride, Cl	chlorination of a saturated carbon	-24.0	-23.1	16.9
Cc1ncc([N+](=O)[O-])cn1 + nitric acid, O[N+](=O)[O-] → Cc1ncc([N+](=O)[O-])c([N+](=O)[O-])n1 + water, O	nitration of the aromatic ring with nitric acid	-18.6	-17.1	12.5
Clc1cnc(C2CC2)nc1 + nitric acid, O[N+](=O)[O-] → O=[N+]([O-])c1nc(C2CC2)ncc1Cl + water, O	nitration of the aromatic ring with nitric acid	-22.7	-21.6	15.8
Clc1cnc(C2CC2)nc1 + hydrogen, [H][H] → CCCc1ncc(Cl)cn1	opening of the three-membered ring with hydrogen	-34.0	-26.6	19.5
Clc1cnc(Cc2ccccc2)nc1 + nitric acid, O[N+](=O)[O-] → O=[N+]([O-])c1cccc(Cc2ncc(Cl)cn2)c1 + water, O	nitration of the aromatic ring with nitric acid	-30.7	-28.9	21.2
Clc1cnc(Cc2ccccc2)nc1 + methane, C → toluene, Cc1ccccc1 + Cc1ncc(Cl)cn1	exchange of groups with methane	2.4	-1.4	1.0